Enthalpies of isomers, calculated (isolated molecules, 298.15 K):

C11H11F2NO2 (±0.03 eV)

isomer	relative enthalpy (eV)
Nc1ccc(/C(O)=C/C(=O)CC(F)F)cc1	0.000
Nc1ccc(CC(=O)/C=C(\O)C(F)F)cc1	0.411
COc1ccc(/C=N/C(=O)CC(F)F)cc1	0.890
N#Cc1ccc(COCOCC(F)F)cc1	1.344
O=C(CC(F)F)O/N=C/Cc1ccccc1	1.697

C5H11NO2S (±0.008 eV)

isomer	relative enthalpy (eV)
C/C(=C\CN)S(C)(=O)=O	0.000
C/C(=C/CN)S(C)(=O)=O	0.074

C9H16N2O3 (±0.01 eV)

isomer	relative enthalpy (eV)
CO/C(CNC(C)=O)=N/CCC(C)=O	0.000
CO/C(CNC(C)=O)=N\CCC(C)=O	0.181

C9H11NOSi (±0.02 eV)

isomer	relative enthalpy (eV)
COc1ccc([SiH2]CC#N)cc1	0.000
COC[SiH2]c1ccc(C#N)cc1	0.456

C13H12O3 (±0.03 eV)

isomer	relative enthalpy (eV)
COC(=O)c1ccc(-c2ccc(C)cc2)o1	0.000
CC(=O)Oc1ccc(-c2ccc(C)cc2)o1	0.045
CC(=O)Oc1ccc2cc(C3CC3)oc2c1	0.616
COC(=O)c1cc2ccc(C3CC3)cc2o1	0.778
CC(=O)Cc1ccc(Oc2ccccc2)o1	0.870

C20H38N2O2 (±0.04 eV)

isomer	relative enthalpy (eV)
CC(=O)CN[C@@]1(C(C)(C)CCC[C@@H]2CCCCCO2)CCCNC1	0.000
CC[C@@]1(C(C)(C)C)CO[C@H]2C[C@@](N(C)C)(N(C(C)=O)C(C)(C)C)[C@H]21	1.176

C13H15F (±0.03 eV)

isomer	relative enthalpy (eV)
Fc1ccc(C/C=C/C2CCC2)cc1	0.000
C#C[C@@H](CF)CCCc1ccccc1	0.402

C10H9F3N2O (±0.03 eV)

isomer	relative enthalpy (eV)
N/C=N\C(=O)Cc1ccc(C(F)(F)F)cc1	0.000
N#CC[C@@](N)(O)c1ccc(C(F)(F)F)cc1	0.288
N#C[C@@](O)(Cc1ccc(N)cc1)C(F)(F)F	0.624
N#C[C@@](N)(Cc1ccccc1)OC(F)(F)F	0.669
C#Cc1cc(C(F)(F)F)c(NCCO)cn1	2.529